# Computed bonds broken and formed (gas phase, 298.15 K, bond dissociation enthalpies in kJ/mol, ±2 kJ/mol)

ClC1COC(Br)C1 + chloromethane, CCl → bromomethane, CBr + ClC1COC(Cl)C1; broken Br-C in ClC1COC(Br)C1 286.0, C-Cl in chloromethane, CCl 349.7; formed Br-C in bromomethane, CBr 293.5, C-Cl in ClC1COC(Cl)C1 345.6; ΔH 635.7 - 639.1 = -3.4 kJ/mol